Calculated reaction enthalpies from bond strengths (gas phase, 298.15 K, bond dissociation enthalpies in kJ/mol, ±2 kJ/mol)

N=CC=CC(=O)O + N → NC=CC(=O)O + C=N: ΔH 11.2 kJ/mol
  broken: C-C in N=CC=CC(=O)O 433.9, N-H in N 448.6
  formed: C-N in NC=CC(=O)O 470.2, C-H in C=N 401.1

C=CC(C#CC)OC=COC(C)=O + N → C=CN + CC#CCOC=COC(C)=O: ΔH 25.1 kJ/mol
  broken: C-C in C=CC(C#CC)OC=COC(C)=O 359.4, N-H in N 448.6
  formed: C-N in C=CN 427.3, C-H in CC#CCOC=COC(C)=O 355.6

C=C(C)COC=CCCO + Br → OCBr + C=C(C)COC=CC: ΔH 18.3 kJ/mol
  broken: C-C in C=C(C)COC=CCCO 298.9, Br-H in Br 364.7
  formed: C-Br in OCBr 287.5, C-H in C=C(C)COC=CC 357.8